## Enthalpies of isomers of C5H12O2Si, calculated (gas phase, 298.15 K, ±0.18 kcal/mol)

isomer,relative enthalpy (kcal/mol)
COC[C@H](O)/C=C\[SiH3],0.9
COC[C@H](O)/C=C/[SiH3],0.0